**Conformers (computed, gas phase, atoms numbered as in the SMILES, hydrogens last, from a machine-learned potential, ±0.004 eV)**

OB(O)/C(=C(/c1ccn[nH]1)C(F)F)c1cccnc1

| conformer | shape | relative energy (eV) |
| --- | --- | --- |
| 1 | H20-O1-B2-O3 179°; O1-B2-O3-H21 0°; O1-B2-C4-C5 -168°; C4-C5-C6-C7 35°; C4-C5-C11-F12 117° | 0.000 |
| 2 | H20-O1-B2-O3 4°; O1-B2-O3-H21 -4°; O1-B2-C4-C5 94°; C4-C5-C6-C7 -144°; C4-C5-C11-F12 112° | 0.211 |
| 3 | H20-O1-B2-O3 0°; O1-B2-O3-H21 1°; O1-B2-C4-C5 -145°; C4-C5-C6-C7 160°; C4-C5-C11-F12 -117° | 0.234 |

OB(O)/C(=N/[C@H]1CCC[C@]2(C(F)(F)F)SCC[C@H]12)n1cncn1

| conformer | shape | relative energy (eV) |
| --- | --- | --- |
| 1 | H24-O1-B2-O3 -180°; O1-B2-O3-H25 1°; O1-B2-C4-N5 0°; C4-N5-C6-C7 97°; C9-C10-C11-F12 -174°; N5 on C6 equatorial; C11 on C10 equatorial; S15 on C10 axial; C17 on C18 equatorial; hydrogen bond O1-H···N5 2.15 Å | 0.000 |
| 2 | H24-O1-B2-O3 178°; O1-B2-O3-H25 -175°; O1-B2-C4-N5 9°; C4-N5-C6-C7 103°; C9-C10-C11-F12 -52°; N5 on C6 equatorial; C11 on C10 equatorial; S15 on C10 axial; C17 on C18 equatorial; hydrogen bond O1-H···N5 2.22 Å; hydrogen bond O3-H···N23 1.95 Å | 0.017 |
| 3 | H24-O1-B2-O3 179°; O1-B2-O3-H25 -175°; O1-B2-C4-N5 7°; C4-N5-C6-C7 105°; C9-C10-C11-F12 67°; N5 on C6 equatorial; C11 on C10 equatorial; S15 on C10 axial; C17 on C18 equatorial; hydrogen bond O1-H···N5 2.27 Å | 0.184 |
| 4 | H24-O1-B2-O3 175°; O1-B2-O3-H25 -178°; O1-B2-C4-N5 167°; C4-N5-C6-C7 101°; C9-C10-C11-F12 58°; hydrogen bond O3-H···N5 2.28 Å | 0.403 |
| 5 | H24-O1-B2-O3 0°; O1-B2-O3-H25 3°; O1-B2-C4-N5 48°; C4-N5-C6-C7 135°; C9-C10-C11-F12 177° | 0.625 |

OB(O)/C(=N/[C@H]1CCC[C@@]2(C(F)(F)F)SCC[C@@H]12)n1cncn1

| conformer | shape | relative energy (eV) |
| --- | --- | --- |
| 1 | H24-O1-B2-O3 -180°; O1-B2-O3-H25 -1°; O1-B2-C4-N5 0°; C4-N5-C6-C7 142°; C9-C10-C11-F12 -59°; N5 on C6 equatorial; C11 on C10 axial; S15 on C10 equatorial; C17 on C18 axial; hydrogen bond O1-H···N5 2.15 Å | 0.000 |
| 2 | H24-O1-B2-O3 1°; O1-B2-O3-H25 -180°; O1-B2-C4-N5 180°; C4-N5-C6-C7 97°; C9-C10-C11-F12 55°; hydrogen bond O3-H···N5 2.14 Å | 0.033 |
| 3 | H24-O1-B2-O3 174°; O1-B2-O3-H25 -177°; O1-B2-C4-N5 171°; C4-N5-C6-C7 127°; C9-C10-C11-F12 55°; hydrogen bond O1-H···N23 1.95 Å; hydrogen bond O3-H···N5 2.21 Å | 0.051 |
| 4 | H24-O1-B2-O3 -1°; O1-B2-O3-H25 -180°; O1-B2-C4-N5 180°; C4-N5-C6-C7 140°; C9-C10-C11-F12 57°; hydrogen bond O3-H···N5 2.14 Å | 0.059 |

OB(O)[C@H](CCC[C@]12CCN[C@@H]1NCS2)c1cnc[nH]1

| conformer | shape | relative energy (eV) |
| --- | --- | --- |
| 1 | H21-O1-B2-O3 -174°; O1-B2-O3-H22 0°; O1-B2-C4-C5 -92°; B2-C4-C5-C6 66°; C4-C5-C6-C7 73°; hydrogen bond N20-H···O3 2.15 Å | 0.000 |
| 2 | H21-O1-B2-O3 179°; O1-B2-O3-H22 -1°; O1-B2-C4-C5 -122°; B2-C4-C5-C6 60°; C4-C5-C6-C7 178° | 0.251 |
| 3 | H21-O1-B2-O3 -179°; O1-B2-O3-H22 174°; O1-B2-C4-C5 -2°; B2-C4-C5-C6 72°; C4-C5-C6-C7 -176° | 0.347 |
| 4 | H21-O1-B2-O3 -1°; O1-B2-O3-H22 0°; O1-B2-C4-C5 -69°; B2-C4-C5-C6 -66°; C4-C5-C6-C7 -179°; hydrogen bond N20-H···O3 2.12 Å | 0.373 |
| 5 | H21-O1-B2-O3 4°; O1-B2-O3-H22 1°; O1-B2-C4-C5 68°; B2-C4-C5-C6 65°; C4-C5-C6-C7 -177°; hydrogen bond N20-H···O1 2.27 Å | 0.405 |